**Tautomeric equilibria (computed, gas phase, 298.15 K, ±1.7 to 4 kJ/mol)**

tautomer A	tautomer B	ΔH (A to B) (kJ/mol)	ΔG (A to B) (kJ/mol)
CC(C)(C)c1cn[nH]n1	CC(C)(C)c1c[nH]nn1	12.8	12.6
CC(C)(C)c1cn[nH]n1	CC(C)(C)c1cnn[nH]1	16.2	15.7
CC(C)(C)c1cnc(CSC2COC(C(=O)O)C2)c(C#N)n1	CC(C)(C)c1cnc(CSC2COC(=C(O)O)C2)c(C#N)n1	109.3	107.8